A relaxed molecule, calculated positions (Å). Atoms in no particular order

25
C9H13NOS
H -1.639 -2.004 -1.617
H -0.912 1.258 0.243
H 0.588 2.432 1.468
H 1.826 -2.013 0.962
N 1.042 0.376 1.835
C 0.655 -0.187 0.547
C -0.843 -0.015 -1.464
C -0.728 0.207 0.011
C 1.423 1.773 1.744
C -1.191 -0.998 -3.546
S -0.312 1.190 -2.576
C -1.281 -1.125 -2.131
H 0.465 0.456 3.832
C 0.809 -1.692 0.683
H 1.803 2.101 2.710
H -1.493 -0.383 0.515
H -1.493 -1.764 -4.242
H 2.215 1.890 1.006
O -0.087 -2.489 0.555
C -0.679 0.207 -3.931
H -0.868 0.773 2.711
H -0.247 -0.875 2.917
H 1.416 0.131 -0.172
C 0.039 0.175 2.870
H -0.508 0.572 -4.929

Bonds of each atom but hydrogen, with their lengths:
N5: C6 1.458, C9 1.451, C24 1.455
C6: N5 1.458, C8 1.535, C14 1.519, H23 1.094
C7: C8 1.496, S11 1.724, C12 1.367
C8: H2 1.092, C6 1.535, C7 1.496, H16 1.090
C9: H3 1.099, N5 1.451, H15 1.089, H18 1.089
C10: C12 1.424, H17 1.078, C20 1.365
S11: C7 1.724, C20 1.714
C12: H1 1.079, C7 1.367, C10 1.424
C14: H4 1.102, C6 1.519, O19 1.206
O19: C14 1.206
C20: C10 1.365, S11 1.714, H25 1.076
C24: N5 1.455, H13 1.089, H21 1.098, H22 1.089

Double bond: C14=O19
Aromatic bonds: C7:S11, C7:C12, C10:C12, C10:C20, S11:C20

SMILES: CN(C)[C@@H](C=O)Cc1cccs1

Atoms in the order of the SMILES: C24, N5, C9, C6, C14, O19, C8, C7, C12, C10, C20, S11